Acidities of cyanocyclobutane (N#CC1CCC1) (computed, gas phase, 298.15 K, ±1.8 kJ/mol):

ion formed,atom,deprotonation enthalpy (kJ/mol)
N#C[C-]1CCC1,C,1578